Reaction enthalpies from bond strengths (computed, isolated molecules, 298.15 K, bond dissociation enthalpies in kJ/mol, machine-learned potential, ±2 kJ/mol)

CN(C)C=CCO + F → OCF + C=CN(C)C
Broken: C-C in CN(C)C=CCO 415.3, F-H in F 570.3
Formed: C-F in OCF 487.8, C-H in C=CN(C)C 471.1
ΔH = 985.6 - 958.9 = 26.7 kJ/mol

CN(C)C=CCl + CCl → CC=CN(C)C + ClCl
Broken: C-Cl in CN(C)C=CCl 395.9, C-Cl in CCl 349.7
Formed: C-C in CC=CN(C)C 424.2, Cl-Cl in ClCl 242.0
ΔH = 745.6 - 666.2 = 79.4 kJ/mol

CN(C)C=Cc1ccc(N)cc1 + ClCl → NCl + CN(C)C=Cc1ccc(Cl)cc1
Broken: N-C in CN(C)C=Cc1ccc(N)cc1 433.8, Cl-Cl in ClCl 242.0
Formed: N-Cl in NCl 256.4, C-Cl in CN(C)C=Cc1ccc(Cl)cc1 408.2
ΔH = 675.8 - 664.6 = 11.2 kJ/mol

CN(C)C=Cc1ccc([N+](=O)[O-])cc1 + F → O=[N+]([O-])c1ccc(F)cc1 + C=CN(C)C
Broken: C-C in CN(C)C=Cc1ccc([N+](=O)[O-])cc1 503.4, F-H in F 570.3
Formed: C-F in O=[N+]([O-])c1ccc(F)cc1 529.9, C-H in C=CN(C)C 471.1
ΔH = 1073.7 - 1001.0 = 72.7 kJ/mol

COC(=O)C=CC(C)(C)C + ClCl → Cl + COC(=O)C=CC(C)(C)CCl
Broken: H-C in COC(=O)C=CC(C)(C)C 428.3, Cl-Cl in ClCl 242.0
Formed: H-Cl in Cl 431.1, C-Cl in COC(=O)C=CC(C)(C)CCl 356.2
ΔH = 670.3 - 787.3 = -117.0 kJ/mol